**Geometry (computed, isolated molecules, Å, at the energy minimum)**

43
C16H19N4O3P
C 0.2747 1.6566 -5.5631
C -1.9866 -2.2036 6.1046
N -0.3267 -1.2814 3.3959
C -0.2297 -1.5847 2.0518
C 0.7305 3.0900 -5.3007
C 0.0083 -2.9629 1.8800
N -0.3391 -0.7098 1.0537
H -1.4807 1.3473 -3.7390
H 0.5320 -1.1049 7.4475
H 3.8537 2.6226 -5.7543
H -0.7717 1.6746 -5.8921
C -0.1528 -2.4269 4.0201
N 0.0503 -3.4742 3.1510
H 0.2355 -4.4215 3.4287
H 0.3219 -0.3321 5.8509
O 2.7444 3.7056 -4.1054
C 0.6756 -1.2188 6.3728
C -0.3042 -0.3269 -1.2804
C -0.4482 1.3333 -3.3607
H -2.0947 -0.6563 4.7841
O 2.9249 2.5295 -5.9999
C -0.2057 -1.2292 -0.1694
P -0.2124 -2.7223 5.8208
H -0.7357 3.0923 -2.1664
H 0.8785 1.1817 -6.3302
H 0.3262 -4.5521 0.4294
H 1.7400 -1.3405 6.1823
H 0.3244 4.6564 -3.8690
N -2.4121 -0.8715 5.7235
O 0.4008 0.8580 -4.4029
H -1.9956 -0.1798 6.3319
C -0.0502 2.7447 -2.9388
C -0.3676 0.3948 -2.2463
H -1.1002 3.8202 -4.4814
C 0.1450 -3.5020 0.6082
H -2.5953 -2.9444 5.5829
H -2.1740 -2.3504 7.1699
C 0.0317 -2.5978 -0.4316
C 2.2174 3.1520 -5.0337
H 0.5650 3.6665 -6.2154
C -0.0703 3.6803 -4.1438
H 0.9494 2.7059 -2.5076
H 0.1231 -2.9184 -1.4582

Structure: C[P@@](CN)c1nc2nc(C#C[C@H]3CC[C@@H](C(=O)O)CO3)ccc2[nH]1